## Molecules in contact, computed (gas phase, best geometry found, against the relaxed molecules far apart, ±0.4 kJ/mol)

| pair | energy gained on contact (kJ/mol) | closest contact |
| --- | --- | --- |
| C[C@@H]1C=CCC1 with S | 11.9 | C···H 2.62 Å |
| O=c1cccc[nH]1 with C1CCCC1 | 15.1 | H···H 2.02 Å |
| Oc1ccccc1 with NN | 39.2 | H···N 1.85 Å |
| CC(=S)[N+](=O)[O-] with CNC(C)=O | 40.4 | H···O 2.41 Å |

19
C[C@@H]1C=CCC1 and S, energy gained on contact 11.9 kJ/mol
C 0.5362 1.2798 -1.6178
C -0.3297 0.0972 -1.2075
C -1.3275 0.4103 -0.1212
C -1.3786 -0.5443 0.8101
C -0.4208 -1.6676 0.5112
C 0.4706 -1.0697 -0.5931
H 1.2561 0.9876 -2.3824
H 1.0913 1.6640 -0.7607
H -0.0695 2.0918 -2.0204
H -0.8777 -0.2516 -2.0901
H -1.9515 1.2942 -0.1393
H -2.0499 -0.5472 1.6579
H 0.1519 -1.9763 1.3860
H -0.9674 -2.5465 0.1596
H 0.7742 -1.8046 -1.3365
H 1.3811 -0.6683 -0.1427
S 1.7895 0.9630 2.3866
H 1.3863 1.4275 3.5730
H 0.5355 0.8607 1.9272

19
Oc1ccccc1 and NN, energy gained on contact 39.2 kJ/mol
O 0.6883 -0.8711 0.7193
C -0.3508 -0.6855 -0.1315
C -0.4084 0.3925 -1.0133
C -1.4978 0.5306 -1.8667
C -2.5329 -0.3965 -1.8489
C -2.4686 -1.4690 -0.9634
C -1.3862 -1.6176 -0.1074
H 1.3564 -0.1666 0.5982
H 0.3959 1.1161 -1.0254
H -1.5335 1.3692 -2.5481
H -3.3778 -0.2861 -2.5126
H -3.2670 -2.1976 -0.9399
H -1.3247 -2.4471 0.5822
N 2.6898 1.0126 1.1060
N 2.1555 1.3528 2.3935
H 2.9053 1.8769 0.6306
H 3.5481 0.4800 1.1824
H 1.5202 0.6107 2.6560
H 2.8881 1.3955 3.0892